Molecules relaxed and distorted: computed positions (Å); atoms in the order of the SMILES, hydrogens last

CC#C/C=C\OCC(C)(C)C:

Relaxed:
atom	x (Å)	y (Å)	z (Å)
C1	-3.738	0.500	2.877
C2	-3.396	-0.032	1.562
C3	-3.104	-0.469	0.473
C4	-2.775	-0.983	-0.810
C5	-1.539	-0.943	-1.331
O6	-0.493	-0.423	-0.660
C7	0.713	-0.333	-1.412
C8	1.830	0.166	-0.510
C9	2.049	-0.819	0.633
C10	1.468	1.541	0.047
C11	3.093	0.266	-1.362
H12	-3.698	-0.282	3.634
H13	-4.742	0.919	2.876
H14	-3.041	1.286	3.166
H15	-3.553	-1.434	-1.406
H16	-1.332	-1.344	-2.317
H17	0.965	-1.320	-1.814
H18	0.567	0.359	-2.249
H19	2.852	-0.468	1.283
H20	2.330	-1.802	0.251
H21	1.146	-0.929	1.231
H22	0.561	1.490	0.646
H23	1.303	2.257	-0.760
H24	2.279	1.917	0.671
H25	3.927	0.622	-0.757
H26	2.956	0.964	-2.188
H27	3.367	-0.705	-1.774

0.642 eV higher:
atom	x (Å)	y (Å)	z (Å)
C1	-3.735	0.506	2.868
C2	-3.384	-0.058	1.566
C3	-3.103	-0.448	0.511
C4	-2.757	-0.950	-0.769
C5	-1.578	-0.940	-1.329
O6	-0.494	-0.457	-0.650
C7	0.705	-0.354	-1.405
C8	1.842	0.161	-0.523
C9	2.044	-0.832	0.645
C10	1.486	1.546	0.072
C11	3.101	0.289	-1.385
H12	-3.663	-0.278	3.620
H13	-4.725	0.938	2.846
H14	-3.028	1.289	3.192
H15	-3.597	-1.447	-1.411
H16	-1.342	-1.316	-2.302
H17	0.995	-1.341	-1.813
H18	0.554	0.360	-2.285
H19	2.872	-0.461	1.284
H20	2.308	-1.759	0.295
H21	1.178	-0.867	1.256
H22	0.525	1.487	0.634
H23	1.297	2.287	-0.779
H24	2.293	1.899	0.663
H25	3.913	0.581	-0.765
H26	2.961	0.959	-2.176
H27	3.386	-0.704	-1.805

CS[C@H]1C(=O)NC(=O)[C@@H]1c1ccc(N)cc1:

Relaxed:
atom	x (Å)	y (Å)	z (Å)
C1	-0.689	-4.396	-0.394
S2	-0.859	-2.941	-1.442
C3	0.020	-1.709	-0.445
C4	1.496	-2.063	-0.405
O5	2.028	-2.925	0.250
N6	2.140	-1.221	-1.291
C7	1.326	-0.248	-1.851
O8	1.665	0.544	-2.688
C9	-0.039	-0.356	-1.170
C10	-0.246	0.830	-0.257
C11	-1.026	1.905	-0.676
C12	-1.201	3.021	0.128
C13	-0.593	3.092	1.382
N14	-0.720	4.234	2.172
C15	0.197	2.021	1.803
C16	0.367	0.909	0.992
H17	-1.220	-5.195	-0.905
H18	-1.150	-4.221	0.575
H19	0.354	-4.667	-0.268
H20	-0.398	-1.683	0.559
H21	3.114	-1.317	-1.525
H22	-0.802	-0.346	-1.947
H23	-1.502	1.871	-1.647
H24	-1.810	3.845	-0.218
H25	-0.581	4.081	3.156
H26	-1.550	4.774	1.995
H27	0.686	2.062	2.768
H28	0.989	0.097	1.351

0.395 eV higher:
atom	x (Å)	y (Å)	z (Å)
C1	-0.686	-4.436	-0.388
S2	-0.870	-2.952	-1.435
C3	0.004	-1.702	-0.469
C4	1.472	-2.064	-0.387
O5	2.035	-2.918	0.241
N6	2.152	-1.189	-1.273
C7	1.355	-0.228	-1.805
O8	1.639	0.533	-2.674
C9	-0.041	-0.336	-1.156
C10	-0.246	0.789	-0.251
C11	-1.050	1.891	-0.697
C12	-1.227	3.028	0.129
C13	-0.569	3.090	1.397
N14	-0.705	4.250	2.193
C15	0.246	2.030	1.792
C16	0.338	0.884	1.007
H17	-1.196	-5.201	-0.902
H18	-1.107	-4.242	0.604
H19	0.376	-4.697	-0.281
H20	-0.439	-1.648	0.562
H21	3.106	-1.291	-1.531
H22	-0.822	-0.317	-1.930
H23	-1.476	1.878	-1.658
H24	-1.789	3.875	-0.193
H25	-0.610	4.097	3.169
H26	-1.587	4.755	1.992
H27	0.654	2.059	2.783
H28	0.968	0.110	1.351

CC(C)[C@H](O)/C=C/c1ccncc1:

Relaxed:
atom	x (Å)	y (Å)	z (Å)
C1	-0.161	-2.770	-2.886
C2	-0.108	-2.149	-1.497
C3	-1.495	-2.116	-0.868
C4	0.489	-0.747	-1.560
O5	1.784	-0.871	-2.150
C6	0.607	-0.106	-0.214
C7	0.041	1.066	0.094
C8	0.121	1.757	1.386
C9	-0.487	3.002	1.537
C10	-0.412	3.659	2.759
N11	0.217	3.169	3.828
C12	0.797	1.973	3.679
C13	0.778	1.238	2.504
H14	0.825	-2.805	-3.343
H15	-0.557	-3.784	-2.835
H16	-0.818	-2.187	-3.535
H17	0.559	-2.747	-0.867
H18	-2.163	-1.480	-1.452
H19	-1.925	-3.117	-0.847
H20	-1.475	-1.733	0.151
H21	-0.154	-0.126	-2.198
H22	2.192	-0.003	-2.142
H23	1.209	-0.646	0.508
H24	-0.543	1.573	-0.668
H25	-1.014	3.459	0.710
H26	-0.879	4.628	2.885
H27	1.304	1.582	4.553
H28	1.271	0.278	2.471

0.553 eV higher:
atom	x (Å)	y (Å)	z (Å)
C1	-0.161	-2.770	-2.886
C2	-0.108	-2.149	-1.497
C3	-1.495	-2.116	-0.868
C4	0.489	-0.747	-1.560
O5	1.784	-0.871	-2.150
C6	0.607	-0.106	-0.214
C7	0.041	1.066	0.094
C8	0.121	1.757	1.386
C9	-0.487	3.002	1.537
C10	-0.412	3.659	2.759
N11	0.217	3.169	3.828
C12	0.797	1.973	3.679
C13	0.778	1.238	2.504
H14	0.825	-2.805	-3.343
H15	-0.557	-3.784	-2.835
H16	-0.818	-2.187	-3.535
H17	0.559	-2.747	-0.867
H18	-2.163	-1.480	-1.452
H19	-1.925	-3.117	-0.847
H20	-1.475	-1.733	0.151
H21	-0.154	-0.126	-2.198
H22	2.192	-0.003	-2.142
H23	1.209	-0.646	0.508
H24	-0.543	1.573	-0.668
H25	-1.014	3.459	0.710
H26	-0.879	4.628	2.885
H27	1.304	1.582	4.553
H28	1.369	0.086	2.465